Acidities, computed (gas phase, 298.15 K, machine-learned potential, ±0.5 kcal/mol)

CC(C)OC(=O)CCF:

ion formed,atom,deprotonation enthalpy (kcal/mol)
CC(C)OC(=O)[CH-]CF,C,359.7

C=CC(C)NC=CSC:

ion formed,atom,deprotonation enthalpy (kcal/mol)
C=CC(C)[N-]C=CSC,N,359.2

CC(=O)OC(CS)=NO:

ion formed,atom,deprotonation enthalpy (kcal/mol)
CC(=O)OC(C[S-])=NO,S,343.5
[CH2-]C(=O)OC(CS)=NO,C,354.2

OB(O)C1C=COC=C1:

ion formed,atom,deprotonation enthalpy (kcal/mol)
[O-]B(O)C1C=COC=C1,O,352.8

COC(C)CS:

ion formed,atom,deprotonation enthalpy (kcal/mol)
COC(C)C[S-],S,351.5

CC(=O)C1CNCNC1:

ion formed,atom,deprotonation enthalpy (kcal/mol)
[CH2-]C(=O)C1CNCNC1,C,357.7
CC(=O)[C-]1CNCNC1,C,363.5
CC(=O)C1C[N-]CNC1,N,379.4